Bonds broken and formed (computed, gas phase, 298.15 K, bond dissociation enthalpies in kJ/mol, from a machine-learned potential, ±3 kJ/mol):

O=C(O)c1ccnnc1Sc1cc(Cl)ccc1Cl + chlorine (ClCl) → hydrogen chloride (Cl) + O=C(O)c1ccnnc1Sc1cc(Cl)c(Cl)cc1Cl: ΔH -112 kJ/mol
  broken: H-C in O=C(O)c1ccnnc1Sc1cc(Cl)ccc1Cl 480, Cl-Cl in chlorine (ClCl) 242
  formed: H-Cl in hydrogen chloride (Cl) 431, C-Cl in O=C(O)c1ccnnc1Sc1cc(Cl)c(Cl)cc1Cl 403